Conformers (computed, gas phase, atoms numbered as in the SMILES, hydrogens last, ±0.004 eV):

**C[S@@](=O)[C@@H]1C(=O)OC[C@@H]1c1ccncc1**

conformer: shape, relative energy (eV)
- 1: C1-S2-C4-C5 -64°; C8-C9-C10-C11 139°, 0.000
- 2: C1-S2-C4-C5 51°; C8-C9-C10-C11 151°, 0.143
- 3: C1-S2-C4-C5 -71°; C8-C9-C10-C11 147°, 0.200
- 4: C1-S2-C4-C5 170°; C8-C9-C10-C11 107°, 0.254
- 5: C1-S2-C4-C5 71°; C8-C9-C10-C11 -173°, 0.296

**C[S@@](=O)[C@@H]1C(=O)OC[C@H]1c1ccncc1**

- 1: C1-S2-C4-C5 -58°; C8-C9-C10-C11 39°, 0.000
- 2: C1-S2-C4-C5 47°; C8-C9-C10-C11 -143°, 0.066
- 3: C1-S2-C4-C5 -58°; C8-C9-C10-C11 56°, 0.076
- 4: C1-S2-C4-C5 48°; C8-C9-C10-C11 160°, 0.113

**C[S@@](=O)[C@H]1C(=O)OC[C@@H]1c1ccncc1**

- 1: C1-S2-C4-C5 78°; C8-C9-C10-C11 151°, 0.000
- 2: C1-S2-C4-C5 79°; C8-C9-C10-C11 129°, 0.047
- 3: C1-S2-C4-C5 166°; C8-C9-C10-C11 117°, 0.055
- 4: C1-S2-C4-C5 166°; C8-C9-C10-C11 138°, 0.060

**C[S@@](=O)[C@H]1C(=O)OC[C@H]1c1ccncc1**

- 1: C1-S2-C4-C5 69°; C8-C9-C10-C11 -149°, 0.000
- 2: C1-S2-C4-C5 61°; C8-C9-C10-C11 -144°, 0.134
- 3: C1-S2-C4-C5 168°; C8-C9-C10-C11 -146°, 0.135

**C[S@@](=O)[C@@H]1COC(=O)C1**

- 1: C1-S2-C4-C5 -59°, 0.000
- 2: C1-S2-C4-C5 60°, 0.004
- 3: C1-S2-C4-C5 -168°, 0.019
- 4: C1-S2-C4-C5 -173°, 0.025

**C[S@@](=O)[C@@H]1COC(=O)[C@H]1C(=O)O**

- 1: C1-S2-C4-C5 -63°; C7-C9-C10-O11 143°; C9-C10-O12-H20 13°; hydrogen bond O12-H···O8 1.86 Å, 0.000
- 2: C1-S2-C4-C5 -159°; C7-C9-C10-O11 145°; C9-C10-O12-H20 12°; hydrogen bond O12-H···O8 1.81 Å, 0.029
- 3: C1-S2-C4-C5 53°; C7-C9-C10-O11 132°; C9-C10-O12-H20 10°; hydrogen bond O12-H···O8 2.05 Å, 0.110